Enthalpies of isomers (computed, gas phase, 298.15 K):

C9H17N (±0.8 kJ/mol):

isomer: ΔH relative to the lowest isomer listed (kJ/mol)
NC[C@@H]1C[C@H]2CCC[C@@H]1C2: 0.0
NC[C@@H]1C[C@@H]2CCC[C@H]1C2: 6.4

C12H23N3OS (±3 kJ/mol):

N[C@@]1(S)CNC[C@@H](NC(=O)C2CCCCC2)C1: 0.0
NN[C@@H]1CCC[C@H]2CS[C@@H]3CCC[C@@H]3N[C@@H]2O1: 187.3
C1CNCS[C@@H](CO[C@@H]2C[C@H]3CN[C@H]3CN2)C1: 250.7

C5H10ClNOS (±1.7 kJ/mol):

NCCOC(=S)CCCl: 0.0
CS[C@@]1(Cl)CC[C@@H]1NO: 168.7
CO/C(CCl)=N/CSC: 33.3
CO/C(CSC)=N/CCl: 23.0
CO/C(CCCl)=N/CS: 14.4

C14H17N (±1 kJ/mol):

NC[C@H]1C=C[C@@H](Cc2ccccc2)C=C1: 0.0
NC[C@H]1C=C[C@H](Cc2ccccc2)C=C1: 6.6